Molecules in contact, calculated (gas phase, best geometry found, against the relaxed molecules far apart, from a machine-learned potential, ±0.1 kcal/mol)

pair: interaction energy (kcal/mol); closest contact
N[C@@H]1CCN=N1 with CN: -6.6; H···N 2.26 Å